# Computed geometry and vibrations (isolated molecules, Å, at the energy minimum)

## O/N=C/c1ccnc(F)n1, C5H4FN3O

14
O/N=C/c1ccnc(F)n1 C5H4FN3O
H 0.621 0.220 1.748
C 0.741 0.474 0.708
C -1.215 -0.962 0.040
H -1.828 -1.319 -0.781
C -0.112 -0.046 -0.264
O -2.497 -2.178 1.336
N 1.890 1.648 -1.026
H -2.549 -2.367 2.276
H 2.437 1.775 0.953
C 1.018 1.087 -1.834
C 1.734 1.326 0.264
F 1.153 1.389 -3.112
N -1.419 -1.312 1.250
N 0.026 0.264 -1.559

Harmonic vibrations (cm^-1): 75, 143, 154, 205, 313, 356, 400, 448, 467, 540, 590, 675, 696, 804, 840, 866, 962, 985, 1009, 1012, 1041, 1115, 1231, 1269, 1306, 1349, 1413, 1456, 1503, 1605, 1634, 1678, 3162, 3194, 3239, 3832
Zero-point energy: 249 kJ/mol
Entropy at 298.15 K (vibrations below 60 cm^-1 counted as 60): 376.0 J/(mol K)
Rotational constants (GHz): 3.673, 0.725, 0.606

## O/N=C\c1ccnc(F)n1, C5H4FN3O

14
O/N=C\c1ccnc(F)n1 C5H4FN3O
H -1.971 -1.658 -0.171
H 2.059 2.089 0.263
H 1.428 -3.308 -0.761
N 0.061 2.510 0.487
C -0.900 -1.522 -0.229
F -2.142 2.768 0.696
O 1.121 -2.420 -0.565
C 1.064 1.664 0.250
N -0.256 -2.597 -0.490
C -0.442 -0.143 0.004
H 1.702 -0.346 -0.188
N -1.465 0.700 0.242
C 0.874 0.312 -0.001
C -1.132 1.950 0.463

Harmonic vibrations (cm^-1): 36, 158, 205, 209, 282, 399, 471, 484, 518, 530, 595, 712, 722, 804, 854, 868, 931, 943, 993, 1010, 1014, 1130, 1221, 1304, 1335, 1349, 1384, 1445, 1478, 1604, 1629, 1693, 3193, 3203, 3285, 3836
Zero-point energy: 250 kJ/mol
Entropy at 298.15 K (vibrations below 60 cm^-1 counted as 60): 371.7 J/(mol K)
Rotational constants (GHz): 3.490, 0.835, 0.674

## O/N=C/c1ccnc2ccc(NCc3ccccc3)nc12, C16H14N4O

35
O/N=C/c1ccnc2ccc(NCc3ccccc3)nc12 C16H14N4O
C -0.020 3.892 -2.129
H -1.737 0.273 0.141
H -4.937 0.904 -0.295
H -1.775 -4.315 -1.278
C 3.007 1.274 0.299
H -0.180 4.729 -2.796
C 0.242 -2.132 1.209
C 2.777 2.321 -0.534
H 1.441 -1.911 2.970
C 0.898 -2.879 0.234
H 3.014 -0.607 2.033
N 1.231 3.660 -1.773
H 3.576 2.945 -0.909
N -3.208 1.517 -0.599
C 1.016 -1.280 2.188
C -1.874 -2.971 0.394
C -1.213 -3.712 -0.579
C 0.175 -3.665 -0.656
N 2.122 -0.570 1.578
C 1.892 0.501 0.758
H 1.976 -2.824 0.159
H 4.007 1.013 0.618
O -4.072 0.546 -0.083
C -1.114 3.122 -1.705
H 0.327 -0.577 2.660
H 0.695 -4.234 -1.414
C 0.418 1.785 -0.441
C 1.445 2.615 -0.940
C -1.146 -2.187 1.283
H -1.665 -1.593 2.025
C -1.993 1.187 -0.384
N 0.650 0.749 0.416
H -2.953 -2.988 0.452
H -2.111 3.357 -2.049
C -0.912 2.055 -0.855

Harmonic vibrations (cm^-1): 21, 26, 39, 59, 85, 89, 134, 155, 179, 197, 234, 284, 298, 321, 340, 366, 386, 411, 418, 439, 441, 477, 503, 545, 552, 568, 596, 626, 639, 663, 708, 718, 736, 757, 798, 817, 822, 840, 859, 875, 900, 916, 946, 975, 984, 988, 991, 995, 1005, 1019, 1032, 1048, 1064, 1085, 1101, 1116, 1154, 1172, 1196, 1230, 1239, 1265, 1275, 1287, 1295, 1322, 1337, 1347, 1356, 1396, 1405, 1432, 1451, 1476, 1490, 1508, 1533, 1534, 1563, 1611, 1628, 1636, 1654, 1662, 1676, 3032, 3085, 3165, 3168, 3172, 3176, 3182, 3187, 3196, 3207, 3209, 3210, 3666, 3839
Zero-point energy: 723 kJ/mol
Entropy at 298.15 K (vibrations below 60 cm^-1 counted as 60): 560.0 J/(mol K)
Rotational constants (GHz): 0.409, 0.265, 0.183

## O/N=C\c1ccnc2ccc(NCc3ccccc3)nc12, C16H14N4O

35
O/N=C\c1ccnc2ccc(NCc3ccccc3)nc12 C16H14N4O
H 0.550 -2.303 -4.178
H 1.306 2.351 1.858
H -1.247 2.518 3.751
N 3.223 -1.409 -2.352
C -1.678 0.006 1.522
H -1.267 0.391 -2.171
H -1.518 -0.219 0.477
N -1.976 -1.158 -3.162
C 1.229 -0.227 -1.586
C 3.374 0.105 -0.511
H -2.483 -2.714 -4.026
C 2.605 -0.537 -1.521
C -2.239 -0.944 2.368
N 0.786 2.141 1.024
C 0.443 -0.887 -2.575
H -0.864 3.286 1.494
C 1.368 1.226 0.188
H 4.428 -0.126 -0.447
C 2.472 -1.995 -3.263
H 2.974 -2.689 -3.925
H -1.056 2.214 0.107
C -1.308 1.259 2.014
H -2.522 -1.910 1.976
C -2.438 -0.653 3.714
C 2.771 0.975 0.337
C -2.079 0.595 4.211
H -2.239 0.830 5.254
O -1.627 -2.377 -3.750
C 1.091 -1.777 -3.411
C -0.660 2.284 1.117
C -0.980 -0.536 -2.647
H -2.876 -1.392 4.370
C -1.518 1.543 3.363
H 3.325 1.483 1.114
N 0.629 0.647 -0.730

Harmonic vibrations (cm^-1): 11, 21, 36, 45, 78, 112, 144, 164, 184, 196, 254, 275, 327, 339, 390, 410, 412, 428, 441, 468, 479, 501, 509, 542, 571, 576, 614, 628, 630, 680, 712, 720, 752, 771, 815, 830, 836, 841, 862, 872, 877, 916, 929, 938, 946, 986, 991, 996, 1009, 1012, 1019, 1049, 1050, 1086, 1103, 1107, 1158, 1173, 1198, 1231, 1234, 1248, 1278, 1290, 1324, 1336, 1351, 1354, 1368, 1384, 1393, 1404, 1445, 1479, 1489, 1515, 1525, 1532, 1561, 1609, 1626, 1632, 1652, 1665, 1686, 3069, 3136, 3162, 3173, 3182, 3183, 3191, 3200, 3206, 3208, 3209, 3256, 3629, 3839
Zero-point energy: 725 kJ/mol
Entropy at 298.15 K (vibrations below 60 cm^-1 counted as 60): 553.0 J/(mol K)
Rotational constants (GHz): 0.465, 0.208, 0.163

## O/N=C/c1ccncc1Cc1ccccn1, C12H11N3O

27
O/N=C/c1ccncc1Cc1ccccn1 C12H11N3O
H 0.556 -4.438 -1.653
C -0.299 -1.339 3.375
H -2.057 1.641 0.264
C -1.475 0.789 -0.093
H 0.292 -2.966 2.105
H -2.113 0.221 -0.767
C -0.512 -1.318 0.984
C -0.295 1.295 -0.889
C -1.059 -0.034 1.100
N 0.122 -3.136 -0.402
C 0.656 2.128 -0.298
H -0.618 -1.412 -1.236
C -1.188 0.499 2.383
C -0.350 -1.949 -0.331
O 0.194 -3.552 -1.730
N -0.822 -0.115 3.506
H 2.643 2.466 -3.009
C 1.823 2.155 -2.379
H 0.872 0.977 -3.905
N -0.209 0.893 -2.160
H -1.618 1.487 2.501
C 0.833 1.322 -2.880
C -0.131 -1.974 2.156
H -0.004 -1.831 4.292
H 0.551 2.414 0.740
C 1.730 2.566 -1.055
H 2.480 3.211 -0.621

Harmonic vibrations (cm^-1): 12, 36, 58, 86, 135, 137, 186, 228, 259, 322, 364, 395, 409, 429, 446, 462, 486, 562, 596, 626, 644, 664, 756, 768, 775, 843, 844, 865, 894, 904, 942, 954, 977, 985, 1002, 1002, 1010, 1013, 1068, 1076, 1111, 1152, 1168, 1198, 1213, 1250, 1263, 1271, 1278, 1307, 1312, 1342, 1354, 1444, 1452, 1468, 1493, 1512, 1526, 1596, 1619, 1637, 1641, 1674, 3052, 3111, 3140, 3148, 3178, 3179, 3184, 3199, 3214, 3215, 3838
Zero-point energy: 556 kJ/mol
Entropy at 298.15 K (vibrations below 60 cm^-1 counted as 60): 484.5 J/(mol K)
Rotational constants (GHz): 0.689, 0.429, 0.300